Isomers (calculated, isolated molecules, 298.15 K)

C13H14O2 (±1 kJ/mol)

isomer	ΔH relative to the lowest isomer listed (kJ/mol)
O=C(/C=C(/O)c1ccccc1)CC1CC1	56
O=C(/C=C(\O)c1ccccc1)CC1CC1	0

C12H20O2 (±3 kJ/mol)

isomer	ΔH relative to the lowest isomer listed (kJ/mol)
CC(C)(C)/C=C/C(=O)OCC1CCC1	0
C#CCCC(=O)O[C@@H](C)CC(C)(C)C	26

C6H13FNOP (±1.9 kJ/mol)

isomer	ΔH relative to the lowest isomer listed (kJ/mol)
CP(C)CC(=O)NCCF	0
CC(=O)NC[C@@H](F)P(C)C	3
CP(C)CN(C=O)CCF	49
CN(CF)C(=O)CP(C)C	17
CP(C)CC(=N)OCCF	72

C8H13NO4S (±1 kJ/mol)

isomer	ΔH relative to the lowest isomer listed (kJ/mol)
CS(=O)(=O)[C@@H]1C[C@@H](C#N)[C@@H](OCO)C1	0
CS(=O)(=O)[C@H]1C[C@@H](C#N)[C@H](OCO)C1	8
CS(=O)(=O)[C@@H]1C[C@H](C#N)[C@H](OCO)C1	6
CS(=O)(=O)[C@@H]1C[C@@H](C#N)[C@H](OCO)C1	6

C6H10O3S2 (±0.9 kJ/mol)

isomer	ΔH relative to the lowest isomer listed (kJ/mol)
C=C[C@@H](S)O/C=C\S(C)(=O)=O	11
C=C[C@@H](S)O/C=C/S(C)(=O)=O	0

C10H13N5O (±1.1 kJ/mol)

isomer	ΔH relative to the lowest isomer listed (kJ/mol)
Cc1nnn(/C=C/c2ccon2)c1N(C)C	0
Cc1nnn(/C=C\c2ccon2)c1N(C)C	9